Calculated torsional profiles (gas phase, the rest relaxed at each angle, atoms numbered as in the SMILES, hydrogens last, ±0.1 kcal/mol)

**FC/C=C/C1CCC1**

F1-C2-C3-C4 angle (degrees)  torsional energy (kcal/mol)
0                            0.4
60                           2.4
120                          0.0
180                          2.3
240                          0.0
300                          2.4

**CC#C[C@@H]1C=CCC[C@@H]1C(=O)O**

C8-C9-C10-O11 angle (degrees)  torsional energy (kcal/mol)
0                              0.0
60                             3.3
120                            3.3
180                            1.2
240                            2.4
300                            3.1